**Calculated tautomers (isolated molecules, 298.15 K, ±0.3 to 0.7 kcal/mol)**

tautomer A	tautomer B	ΔH (A to B) (kcal/mol)	ΔG (A to B) (kcal/mol)
C#CCC(=O)Nc1cccc(C(=O)OC)c1	C#CC=C(O)Nc1cccc(C(=O)OC)c1	17.0	17.3
C#CCC(=O)Nc1cccc(C(=O)OC)c1	C#CCC(O)=Nc1cccc(C(=O)OC)c1	13.5	13.9
CNC(=O)Cc1cccs1	CNC(O)=Cc1cccs1	19.4	20.4
CNC(=O)Cc1cccs1	CN=C(O)Cc1cccs1	15.0	15.4
O=C(CO)c1cccc([N+](=O)[O-])c1	O=CC(O)c1cccc([N+](=O)[O-])c1	4.8	4.9
O=C(CO)c1cccc([N+](=O)[O-])c1	O=[N+]([O-])c1cccc(C(O)=CO)c1	8.3	7.9
CN(C)COC(=O)NCCN	CN(C)COC(O)=NCCN	15.6	16.9
N=C(CCl)CCN	NCCC(N)=CCl	-0.1	0.0
N=C(CCl)CCN	NCC=C(N)CCl	0.1	0.3
O=C(O)C1CC(C2CC2)CO1	OC(O)=C1CC(C2CC2)CO1	25.0	24.2
CCOC(=O)c1cccc(O)c1	CCOC(=O)C1=CC=CC(=O)C1	18.2	17.4
O=CC(=S)Cc1ccco1	O=CC(S)=Cc1ccco1	-10.4	-9.7
COc1coc(S)n1	COc1coc(=S)[nH]1	-0.7	-0.5
COC(=O)c1ccc2cc(OC(C)=O)oc2c1	C=C(O)Oc1cc2ccc(C(=O)OC)cc2o1	26.1	26.4
COC(=N)C[N+](=O)[O-]	COC(=N)C=[N+]([O-])O	7.3	7.7
CC(C)CNC(=O)C[N+](=O)[O-]	CC(C)CNC(=O)C=[N+]([O-])O	7.5	7.7
CC(C)CNC(=O)C[N+](=O)[O-]	CC(C)CNC(O)=C=[N+]([O-])O	46.3	47.2
CC(C)CNC(=O)C[N+](=O)[O-]	CC(C)CN=C(O)C=[N+]([O-])O	19.9	20.4
CC(C)CNC(=O)C[N+](=O)[O-]	CC(C)CN=C(O)C[N+](=O)[O-]	14.4	14.8